Enthalpies of isomers (calculated, gas phase, 298.15 K):

C7H9ClN4OS (±0.2 kcal/mol):

isomer	enthalpy above the lowest of these (kcal/mol)
O/N=C\[C@H]1C[C@@H](Cl)Nc2ncsc2N1	2.6
O/N=C\[C@H]1C[C@H](Cl)Nc2ncsc2N1	1.7
O/N=C/[C@H]1C[C@H](Cl)Nc2ncsc2N1	0.0
O/N=C/[C@H]1C[C@@H](Cl)Nc2ncsc2N1	2.8

C10H18O2S (±0.2 kcal/mol):

isomer	enthalpy above the lowest of these (kcal/mol)
C=C[C@H](O/C=C\[S@](C)=O)C(C)(C)C	1.6
C=C[C@H](O/C=C/[S@@](C)=O)C(C)(C)C	0.0
C=C[C@H](O/C=C/[S@](C)=O)C(C)(C)C	0.1
C=C[C@H](O/C=C\[S@@](C)=O)C(C)(C)C	1.8

C7H8ClNO (±0.5 kcal/mol):

isomer	enthalpy above the lowest of these (kcal/mol)
Clc1cc(C2CCC2)on1	43.6
COc1cc(N)ccc1Cl	0.0
ClCc1ccc([C@H]2CO2)[nH]1	22.4

C10H7F4NO2 (±0.7 kcal/mol):

isomer	enthalpy above the lowest of these (kcal/mol)
O=C(CF)O/N=C/c1ccc(C(F)(F)F)cc1	24.0
N#C[C@](O)(COC(F)(F)F)c1ccc(F)cc1	0.0
O=C(Cc1ccc(F)cc1)O/N=C/C(F)(F)F	27.0
O=C(CC(F)(F)F)O/N=C/c1ccc(F)cc1	18.4